Electron affinities of radicals (calculated, gas phase, 298.15 K, ±3 kJ/mol)

{"radical": "[NH]C(=O)C(N)C(=O)NCCc1ccccc1", "anion": "[NH-]C(=O)C(N)C(=O)NCCc1ccccc1", "electron_affinity_kj_per_mol": 309.8}
{"radical": "N[C](C(N)=O)C(=O)NCCc1ccccc1", "anion": "NC(=O)[C-](N)C(=O)NCCc1ccccc1", "electron_affinity_kj_per_mol": 187.3}
{"radical": "NC(=O)C(N)C(=O)[N]CCc1ccccc1", "anion": "NC(=O)C(N)C(=O)[N-]CCc1ccccc1", "electron_affinity_kj_per_mol": 333.2}